## Electron affinities of radicals, calculated (isolated molecules, 298.15 K, machine-learned potential, ±1.8 kJ/mol)

radical,anion,electron affinity (kJ/mol)
[CH2]C(=O)N=CSC,[CH2-]C(=O)N=CSC,207